Calculated proton affinities (isolated molecules, 298.15 K, from a machine-learned potential, ±2 kJ/mol):

**CSc1cccc(C=CCC(C)=O)c1**

ion formed	atom	proton affinity (kJ/mol)
CSc1cccc(C=CCC(C)=[OH+])c1	O	869.3
C[SH+]c1cccc(C=CCC(C)=O)c1	S	858.1

**CSc1cccc(C=CCc2ccccc2)c1**

ion formed	atom	proton affinity (kJ/mol)
C[SH+]c1cccc(C=CCc2ccccc2)c1	S	856.2

**CSc1cccc(C=COC(C)=O)c1**

ion formed	atom	proton affinity (kJ/mol)
C[SH+]c1cccc(C=COC(C)=O)c1	S	848.5
CSc1cccc(C=COC(C)=[OH+])c1	O	840.3
CSc1cccc(C=C[OH+]C(C)=O)c1	O	746.5

**Cc1cccc(C=CCN)c1**

ion formed	atom	proton affinity (kJ/mol)
Cc1cccc(C=CC[NH3+])c1	N	927.8